**Bonds broken and formed (calculated, gas phase, 298.15 K, bond dissociation enthalpies in kJ/mol, machine-learned potential, ±3 kJ/mol)**

FC(F)(F)c1ccc(C=CC2CC2)cc1 + ammonia (N) -> aminocyclopropane (NC1CC1) + C=Cc1ccc(C(F)(F)F)cc1; broken C-C in FC(F)(F)c1ccc(C=CC2CC2)cc1 461.9, N-H in ammonia (N) 448.6; formed C-N in aminocyclopropane (NC1CC1) 400.2, C-H in C=Cc1ccc(C(F)(F)F)cc1 464.3; ΔH 910.5 - 864.5 = 46.0 kJ/mol

C=CCOC(=O)c1cccc(C2CC2)c1 + water (O) -> C=CCOC(=O)c1cccc(O)c1 + cyclopropane (C1CC1); broken C-C in C=CCOC(=O)c1cccc(C2CC2)c1 473.6, O-H in water (O) 496.4; formed C-O in C=CCOC(=O)c1cccc(O)c1 468.3, C-H in cyclopropane (C1CC1) 454.7; ΔH 970.0 - 923.0 = 47.0 kJ/mol